Computed bonds broken and formed (gas phase, 298.15 K, bond dissociation enthalpies in kJ/mol, machine-learned potential, ±1.9 kJ/mol)

COc1nscc1C#N + chloromethane (CCl) → dimethyl ether (COC) + N#Cc1csnc1Cl: ΔH 53 kJ/mol
  broken: O-C in COc1nscc1C#N 447, C-Cl in chloromethane (CCl) 350
  formed: O-C in dimethyl ether (COC) 349, C-Cl in N#Cc1csnc1Cl 395

NCNC(=O)NCO + hydrogen fluoride (F) → NCF + NC(=O)NCO: ΔH 10 kJ/mol
  broken: C-N in NCNC(=O)NCO 371, F-H in hydrogen fluoride (F) 570
  formed: C-F in NCF 475, N-H in NC(=O)NCO 456

OCCOCCl + hydrogen chloride (Cl) → OCCOC(Cl)Cl + hydrogen ([H][H]): ΔH 67 kJ/mol
  broken: C-H in OCCOCCl 405, Cl-H in hydrogen chloride (Cl) 431
  formed: C-Cl in OCCOC(Cl)Cl 334, H-H in hydrogen ([H][H]) 435

C#CC1CS1 + hydrogen sulfide (S) → mercaptoacetylene (C#CS) + C1CS1: ΔH 28 kJ/mol
  broken: C-C in C#CC1CS1 523, S-H in hydrogen sulfide (S) 380
  formed: C-S in mercaptoacetylene (C#CS) 450, C-H in C1CS1 425